**Computed conformers (gas phase, atoms numbered as in the SMILES, hydrogens last, ±0.1 kcal/mol)**

COC(=O)C[C@@]1(F)CC[C@H]1O:

conformer  shape                                                                                                      ΔE (kcal/mol)
1          C1-O2-C3-O4 0°; O2-C3-C5-C6 -138°; C3-C5-C6-F7 51°; C9-C10-O11-H22 152°; hydrogen bond O11-H···O4 1.92 Å   0.00
2          C1-O2-C3-O4 -1°; O2-C3-C5-C6 -124°; C3-C5-C6-F7 60°; C9-C10-O11-H22 170°; hydrogen bond O11-H···O4 2.01 Å  1.60
3          C1-O2-C3-O4 -1°; O2-C3-C5-C6 -90°; C3-C5-C6-F7 -170°; C9-C10-O11-H22 51°                                   1.86
4          C1-O2-C3-O4 3°; O2-C3-C5-C6 47°; C3-C5-C6-F7 42°; C9-C10-O11-H22 156°                                      2.35

COC(=O)CC(=S)OCC(C)(C)C:

conformer  shape                                                                                       ΔE (kcal/mol)
1          C1-O2-C3-O4 -1°; O2-C3-C5-C6 -178°; C3-C5-C6-S7 106°; C5-C6-O8-C9 174°; C6-O8-C9-C10 -174°  0.00
2          C1-O2-C3-O4 -1°; O2-C3-C5-C6 174°; C3-C5-C6-S7 108°; C5-C6-O8-C9 176°; C6-O8-C9-C10 -177°   0.02
3          C1-O2-C3-O4 0°; O2-C3-C5-C6 175°; C3-C5-C6-S7 111°; C5-C6-O8-C9 175°; C6-O8-C9-C10 -169°    0.03
4          C1-O2-C3-O4 1°; O2-C3-C5-C6 45°; C3-C5-C6-S7 -129°; C5-C6-O8-C9 -177°; C6-O8-C9-C10 174°    0.11
5          C1-O2-C3-O4 1°; O2-C3-C5-C6 29°; C3-C5-C6-S7 87°; C5-C6-O8-C9 177°; C6-O8-C9-C10 -177°      0.65

C/C(O)=C\c1ccc(Cl)cc1:

conformer  shape                                ΔE (kcal/mol)
1          C1-C2-O3-H15 -178°; C2-C4-C5-C6 41°  0.00
2          C1-C2-O3-H15 -4°; C2-C4-C5-C6 140°   1.41

CC(=O)OC[C@@H](C)C(C)C:

conformer  shape                                                                    ΔE (kcal/mol)
1          C1-C2-O4-C5 179°; C2-O4-C5-C6 -82°; O4-C5-C6-C7 -179°; C5-C6-C8-C9 172°  0.00
2          C1-C2-O4-C5 179°; C2-O4-C5-C6 177°; O4-C5-C6-C7 -68°; C5-C6-C8-C9 52°    0.03
3          C1-C2-O4-C5 180°; C2-O4-C5-C6 179°; O4-C5-C6-C7 178°; C5-C6-C8-C9 -61°   0.07
4          C1-C2-O4-C5 -179°; C2-O4-C5-C6 83°; O4-C5-C6-C7 63°; C5-C6-C8-C9 -65°    0.23
5          C1-C2-O4-C5 180°; C2-O4-C5-C6 -179°; O4-C5-C6-C7 64°; C5-C6-C8-C9 169°   0.24

O=C([C@@]12CCCC[C@@H]1CCCN2)[C@@]12CNCS[C@@H]1[C@@H]1CCC[C@@H]1S2:

conformer  shape                                                                                                                                                                                                                 ΔE (kcal/mol)
1          O1-C2-C3-C4 -92°; O1-C2-C13-C14 -95°                                                                                                                                                                                  0.00
2          O1-C2-C3-C4 -92°; O1-C2-C13-C14 16°                                                                                                                                                                                   1.39
3          O1-C2-C3-C4 9°; O1-C2-C13-C14 28°                                                                                                                                                                                     1.90
4          O1-C2-C3-C4 73°; O1-C2-C13-C14 -136°                                                                                                                                                                                  4.32
5          O1-C2-C3-C4 -113°; O1-C2-C13-C14 -84°; C2 on C3 axial; N12 on C3 equatorial; C9 on C8 axial; C2 on C3 equatorial; C4 on C3 axial; C7 on C8 equatorial; C2 on C13 equatorial; S24 on C13 axial; C19 on C18 equatorial  4.39

O=C([C@@]12CCCC[C@@H]1CCCN2)[C@@]12CNCS[C@@H]1[C@H]1CCC[C@H]1S2:

conformer  shape                                                                   ΔE (kcal/mol)
1          O1-C2-C3-C4 87°; O1-C2-C13-C14 -20°; hydrogen bond N15-H···O1 2.18 Å    0.00
2          O1-C2-C3-C4 -137°; O1-C2-C13-C14 -21°; hydrogen bond N15-H···O1 2.15 Å  0.75
3          O1-C2-C3-C4 -31°; O1-C2-C13-C14 -134°                                   2.32
4          O1-C2-C3-C4 -54°; O1-C2-C13-C14 19°                                     2.35
5          O1-C2-C3-C4 2°; O1-C2-C13-C14 -79°                                      3.95